## Calculated conformers (isolated molecules, atoms numbered as in the SMILES, hydrogens last, ±0.004 eV)

### C(=C\c1ccco1)/C=N/c1cccs1

conformer,shape,ΔE (eV)
1,C1-C2-C3-C4 -2°; C2-C1-C8-N9 -179°; C8-N9-C10-C11 -31°,0.000
2,C1-C2-C3-C4 0°; C2-C1-C8-N9 -1°; C8-N9-C10-C11 180°,0.038
3,C1-C2-C3-C4 -180°; C2-C1-C8-N9 4°; C8-N9-C10-C11 31°,0.040
4,C1-C2-C3-C4 180°; C2-C1-C8-N9 179°; C8-N9-C10-C11 96°,0.072

### C(=C/c1cccs1)/C=N\[C@@H]1CO1

conformer,shape,ΔE (eV)
1,C1-C2-C3-C4 32°; C2-C1-C8-N9 -169°; C8-N9-C10-C11 98°,0.000
2,C1-C2-C3-C4 -34°; C2-C1-C8-N9 163°; C8-N9-C10-C11 107°,0.013
3,C1-C2-C3-C4 -30°; C2-C1-C8-N9 162°; C8-N9-C10-C11 -147°,0.052

### C(/C=C/c1cccs1)=N/c1ccccc1

conformer,shape,ΔE (eV)
1,N9-C1-C2-C3 -180°; C2-C3-C4-C5 -179°; C1-N9-C10-C11 -83°,0.000
2,N9-C1-C2-C3 -180°; C2-C3-C4-C5 180°; C1-N9-C10-C11 -92°,0.002
3,N9-C1-C2-C3 -180°; C2-C3-C4-C5 -1°; C1-N9-C10-C11 -92°,0.042
4,N9-C1-C2-C3 14°; C2-C3-C4-C5 180°; C1-N9-C10-C11 80°,0.154

### C(=C/c1cccs1)/C=N/c1ccccc1

conformer,shape,ΔE (eV)
1,C1-C2-C3-C4 175°; C2-C1-C8-N9 178°; C8-N9-C10-C11 -142°,0.000
2,C1-C2-C3-C4 33°; C2-C1-C8-N9 -173°; C8-N9-C10-C11 -141°,0.028
3,C1-C2-C3-C4 -38°; C2-C1-C8-N9 175°; C8-N9-C10-C11 -41°,0.028
4,C1-C2-C3-C4 -35°; C2-C1-C8-N9 173°; C8-N9-C10-C11 43°,0.033

### C(=C/c1cccs1)/C=N\c1ccccc1

conformer,shape,ΔE (eV)
1,C1-C2-C3-C4 -174°; C2-C1-C8-N9 -171°; C8-N9-C10-C11 63°,0.000
2,C1-C2-C3-C4 -30°; C2-C1-C8-N9 168°; C8-N9-C10-C11 127°,0.002
3,C1-C2-C3-C4 28°; C2-C1-C8-N9 -164°; C8-N9-C10-C11 57°,0.003

### C(=C\c1cccs1)/C=N/c1ccccc1

conformer,shape,ΔE (eV)
1,C1-C2-C3-C4 179°; C2-C1-C8-N9 -180°; C8-N9-C10-C11 -42°,0.000
2,C1-C2-C3-C4 0°; C2-C1-C8-N9 -179°; C8-N9-C10-C11 43°,0.041
3,C1-C2-C3-C4 -176°; C2-C1-C8-N9 8°; C8-N9-C10-C11 44°,0.098
4,C1-C2-C3-C4 -6°; C2-C1-C8-N9 -7°; C8-N9-C10-C11 -44°,0.149